Vibrations, computed (isolated molecules, harmonic)

CC(=O)[C@@H]1CC[C@@H](S(C)(=O)=O)C1=O, C8H12O4S:

Frequencies (harmonic, cm-1): 40, 60, 72, 107, 139, 157, 176, 196, 216, 272, 288, 295, 348, 369, 446, 484, 501, 529, 553, 629, 657, 674, 730, 781, 821, 843, 887, 923, 967, 979, 984, 1015, 1046, 1057, 1092, 1140, 1165, 1177, 1186, 1205, 1240, 1258, 1288, 1323, 1352, 1357, 1364, 1374, 1399, 1458, 1466, 1476, 1485, 1487, 1504, 1765, 1789, 3043, 3063, 3078, 3086, 3093, 3105, 3117, 3132, 3148, 3167, 3169, 3182
Zero-point energy: 520 kJ/mol
Entropy at 298.15 K (vibrations below 60 cm^-1 counted as 60): 480.8 J/(mol K)
Rotational constants (GHz): 1.543, 0.480, 0.421

CC(=O)[C@@H]1CC[C@H](S(C)(=O)=O)C1=O, C8H12O4S:

Frequencies (harmonic, cm-1): 45, 61, 79, 126, 144, 155, 166, 199, 207, 274, 281, 306, 350, 379, 452, 466, 502, 533, 557, 587, 614, 680, 737, 778, 818, 871, 877, 939, 974, 984, 988, 991, 1020, 1062, 1086, 1150, 1170, 1184, 1190, 1201, 1216, 1274, 1277, 1314, 1348, 1355, 1359, 1372, 1399, 1457, 1469, 1474, 1485, 1488, 1504, 1773, 1795, 3048, 3060, 3062, 3074, 3079, 3084, 3126, 3140, 3148, 3168, 3168, 3182
Zero-point energy: 520 kJ/mol
Entropy at 298.15 K (vibrations below 60 cm^-1 counted as 60): 478.6 J/(mol K)
Rotational constants (GHz): 1.150, 0.579, 0.547

C=CCC(=O)/C=C/CS, C7H10OS:

Frequencies (harmonic, cm-1): 34, 54, 83, 90, 152, 176, 232, 264, 326, 350, 397, 517, 540, 610, 676, 722, 793, 851, 891, 931, 938, 960, 997, 1014, 1026, 1090, 1115, 1186, 1211, 1266, 1283, 1310, 1322, 1330, 1335, 1456, 1477, 1485, 1686, 1690, 1731, 2704, 3060, 3065, 3115, 3125, 3141, 3160, 3167, 3183, 3236
Zero-point energy: 398 kJ/mol
Entropy at 298.15 K (vibrations below 60 cm^-1 counted as 60): 432.9 J/(mol K)
Rotational constants (GHz): 2.040, 0.632, 0.523

NS(=O)(=O)c1cc2cc[nH]c2cc1CC(=O)c1ccccc1, C16H14N2O3S:

Frequencies (harmonic, cm-1): 17, 28, 48, 76, 85, 122, 140, 155, 169, 194, 219, 275, 296, 302, 326, 338, 370, 380, 406, 416, 418, 441, 450, 467, 504, 526, 550, 581, 605, 615, 624, 656, 679, 699, 706, 733, 746, 765, 771, 776, 826, 834, 862, 874, 880, 887, 914, 927, 935, 973, 998, 1006, 1015, 1018, 1046, 1052, 1089, 1105, 1112, 1129, 1175, 1183, 1195, 1200, 1209, 1228, 1245, 1277, 1319, 1327, 1334, 1352, 1364, 1381, 1406, 1436, 1458, 1484, 1500, 1512, 1530, 1552, 1607, 1611, 1630, 1649, 1671, 1733, 3044, 3114, 3175, 3185, 3195, 3203, 3203, 3212, 3215, 3256, 3273, 3480, 3614, 3692
Zero-point energy: 727 kJ/mol
Entropy at 298.15 K (vibrations below 60 cm^-1 counted as 60): 573.6 J/(mol K)
Rotational constants (GHz): 0.514, 0.154, 0.130

C1C[C@@H]2CNC[C@@H]3OCNC[C@@]23CCN1, C11H21N3O:

Frequencies (harmonic, cm-1): 91, 120, 162, 177, 203, 244, 276, 282, 321, 336, 373, 387, 392, 428, 435, 463, 505, 526, 540, 600, 622, 671, 698, 771, 791, 815, 831, 884, 887, 918, 945, 955, 973, 989, 993, 1019, 1036, 1041, 1055, 1078, 1095, 1109, 1126, 1139, 1166, 1168, 1184, 1194, 1202, 1210, 1235, 1252, 1263, 1268, 1281, 1298, 1309, 1328, 1345, 1357, 1360, 1369, 1378, 1384, 1391, 1402, 1410, 1413, 1431, 1435, 1482, 1483, 1488, 1498, 1501, 1502, 1507, 1511, 1520, 1523, 1529, 2940, 2944, 2945, 2963, 2997, 3002, 3004, 3024, 3026, 3046, 3066, 3073, 3074, 3076, 3082, 3099, 3109, 3134, 3528, 3531, 3558
Zero-point energy: 868 kJ/mol
Entropy at 298.15 K (vibrations below 60 cm^-1 counted as 60): 446.9 J/(mol K)
Rotational constants (GHz): 0.839, 0.618, 0.448

C1C[C@@H]2CNC[C@@H]3OCNC[C@]23CCN1, C11H21N3O:

Frequencies (harmonic, cm-1): 93, 128, 162, 178, 186, 215, 271, 279, 312, 366, 373, 383, 414, 432, 446, 462, 507, 510, 549, 591, 600, 637, 723, 790, 793, 826, 833, 854, 888, 915, 926, 965, 968, 983, 994, 1016, 1032, 1050, 1072, 1092, 1098, 1103, 1126, 1144, 1176, 1183, 1190, 1193, 1203, 1223, 1231, 1246, 1266, 1282, 1297, 1304, 1327, 1335, 1336, 1354, 1362, 1377, 1379, 1394, 1396, 1398, 1414, 1421, 1434, 1442, 1482, 1484, 1488, 1489, 1495, 1502, 1504, 1509, 1515, 1518, 1521, 2926, 2932, 2953, 2962, 3018, 3030, 3033, 3039, 3041, 3058, 3060, 3072, 3073, 3078, 3080, 3094, 3114, 3130, 3524, 3536, 3546
Zero-point energy: 869 kJ/mol
Entropy at 298.15 K (vibrations below 60 cm^-1 counted as 60): 447.5 J/(mol K)
Rotational constants (GHz): 0.876, 0.589, 0.437